Electron affinities of radicals, calculated (gas phase, 298.15 K, machine-learned potential, ±0.03 eV)

radical: anion; electron affinity (eV)
- [CH2]C(=O)N(C)Cc1ccc(OC)cc1: [CH2-]C(=O)N(C)Cc1ccc(OC)cc1; 1.755